**Computed proton affinities (gas phase, 298.15 K, machine-learned potential, ±2 kJ/mol)**

CC(=O)c1ccc2nc(CN)[nH]c2c1

ion formed: atom | proton affinity (kJ/mol)
- CC(=O)c1ccc2[nH+]c(CN)[nH]c2c1: N | 965.7
- CC(=O)c1ccc2nc(C[NH3+])[nH]c2c1: N | 916.1
- CC(=[OH+])c1ccc2nc(CN)[nH]c2c1: O | 905.4

CC(=O)c1ccc2nc(CO)[nH]c2c1

- CC(=O)c1ccc2[nH+]c(CO)[nH]c2c1: N | 953.3
- CC(=[OH+])c1ccc2nc(CO)[nH]c2c1: O | 900.7

CC(=O)c1ccc2nc(Cl)[nH]c2c1

- CC(=O)c1ccc2[nH+]c(Cl)[nH]c2c1: N | 915.9
- CC(=[OH+])c1ccc2nc(Cl)[nH]c2c1: O | 875.1

CC(=O)c1ccc2nc(F)[nH]c2c1

- CC(=O)c1ccc2[nH+]c(F)[nH]c2c1: N | 897.2
- CC(=[OH+])c1ccc2nc(F)[nH]c2c1: O | 872.8

CC(=O)c1ccc2nc(N(C)C)[nH]c2c1

- CC(=O)c1ccc2[nH+]c(N(C)C)[nH]c2c1: N | 979.3
- CC(=[OH+])c1ccc2nc(N(C)C)[nH]c2c1: O | 941.0
- CC(=O)c1ccc2nc([NH+](C)C)[nH]c2c1: N | 879.8

CC(=O)c1ccc2nc(O)[nH]c2c1

- CC(=O)c1ccc2[nH+]c(O)[nH]c2c1: N | 915.9
- CC(=[OH+])c1ccc2nc(O)[nH]c2c1: O | 896.4